Computed conformers (isolated molecules, atoms numbered as in the SMILES, hydrogens last, ±0.4 kJ/mol)

OB(O)[C@@](O)(c1ccccn1)[C@@H]1CCN1:

conformer: shape | ΔE (kJ/mol)
1: H16-O1-B2-O3 -171°; O1-B2-O3-H17 175°; O1-B2-C4-O5 -171°; B2-C4-O5-H18 -94°; B2-C4-C6-C7 -128°; hydrogen bond O1-H···N11 2.01 Å; hydrogen bond O3-H···O5 2.19 Å; hydrogen bond O5-H···N15 2.00 Å | 0.0
2: H16-O1-B2-O3 -174°; O1-B2-O3-H17 1°; O1-B2-C4-O5 -156°; B2-C4-O5-H18 -19°; B2-C4-C6-C7 -144°; hydrogen bond O1-H···N11 1.85 Å; hydrogen bond O5-H···O3 2.15 Å | 13.0
3: H16-O1-B2-O3 178°; O1-B2-O3-H17 0°; O1-B2-C4-O5 3°; B2-C4-O5-H18 133°; B2-C4-C6-C7 54°; hydrogen bond O1-H···O5 2.03 Å; hydrogen bond O5-H···N11 1.91 Å | 16.4
4: H16-O1-B2-O3 -3°; O1-B2-O3-H17 -177°; O1-B2-C4-O5 -107°; B2-C4-O5-H18 128°; B2-C4-C6-C7 57°; hydrogen bond O3-H···N15 1.87 Å; hydrogen bond O5-H···N11 1.92 Å | 16.5
5: H16-O1-B2-O3 0°; O1-B2-O3-H17 0°; O1-B2-C4-O5 104°; B2-C4-O5-H18 -89°; B2-C4-C6-C7 -126°; hydrogen bond O5-H···N15 2.05 Å | 35.2

OB(O)[C@@](O)(c1ccccn1)[C@H]1CCN1:

1: H16-O1-B2-O3 -1°; O1-B2-O3-H17 -178°; O1-B2-C4-O5 180°; B2-C4-O5-H18 -153°; B2-C4-C6-C7 -95°; hydrogen bond O3-H···O5 2.07 Å; hydrogen bond O5-H···N15 2.07 Å | 0.0
2: H16-O1-B2-O3 -163°; O1-B2-O3-H17 171°; O1-B2-C4-O5 53°; B2-C4-O5-H18 33°; B2-C4-C6-C7 -157°; hydrogen bond O1-H···N15 1.96 Å; hydrogen bond O3-H···N11 1.87 Å | 10.0
3: H16-O1-B2-O3 -180°; O1-B2-O3-H17 -171°; O1-B2-C4-O5 14°; B2-C4-O5-H18 -161°; B2-C4-C6-C7 -127°; hydrogen bond O1-H···O5 2.16 Å; hydrogen bond O3-H···N11 1.98 Å | 16.2
4: H16-O1-B2-O3 -179°; O1-B2-O3-H17 -1°; O1-B2-C4-O5 118°; B2-C4-O5-H18 -159°; B2-C4-C6-C7 -116°; hydrogen bond O5-H···N15 2.10 Å | 20.8
5: H16-O1-B2-O3 -1°; O1-B2-O3-H17 2°; O1-B2-C4-O5 118°; B2-C4-O5-H18 -75°; B2-C4-C6-C7 -131°; hydrogen bond O5-H···N15 2.24 Å | 49.8

C=C(Cl)CO/C=C/[S@@](C)=O:

1: C1-C2-C4-O5 1°; C2-C4-O5-C6 -180°; C4-O5-C6-C7 -1°; C6-C7-S8-C9 -117° | 0.0
2: C1-C2-C4-O5 5°; C2-C4-O5-C6 82°; C4-O5-C6-C7 -6°; C6-C7-S8-C9 -116° | 0.2
3: C1-C2-C4-O5 1°; C2-C4-O5-C6 81°; C4-O5-C6-C7 -175°; C6-C7-S8-C9 -117° | 3.3
4: C1-C2-C4-O5 -119°; C2-C4-O5-C6 70°; C4-O5-C6-C7 -170°; C6-C7-S8-C9 -116° | 5.6